Calculated bond dissociation enthalpy by substituent (isolated molecules, 298.15 K, from a machine-learned potential, ±0.5 kcal/mol):

substituent    molecule                     product                               bond dissociation enthalpy (kcal/mol)
isopropyl      CC(C)CCc1cccc(C#N)c1         CC(C)C[CH]c1cccc(C#N)c1 + [H]         87.8
dimethylamino  CN(C)CCc1cccc(C#N)c1         CN(C)C[CH]c1cccc(C#N)c1 + [H]         87.9
ethyl          CCCCc1cccc(C#N)c1            CCC[CH]c1cccc(C#N)c1 + [H]            88.2
vinyl          C=CCCc1cccc(C#N)c1           C=CC[CH]c1cccc(C#N)c1 + [H]           88.4
hydroxymethyl  N#Cc1cccc(CCCO)c1            N#Cc1cccc([CH]CCO)c1 + [H]            88.7
cyclopropyl    N#Cc1cccc(CCC2CC2)c1         N#Cc1cccc([CH]CC2CC2)c1 + [H]         89.0
carboxy        N#Cc1cccc(CCC(=O)O)c1        N#Cc1cccc([CH]CC(=O)O)c1 + [H]        89.0
acetamido      CC(=O)NCCc1cccc(C#N)c1       CC(=O)NC[CH]c1cccc(C#N)c1 + [H]       89.3
phenyl         N#Cc1cccc(CCc2ccccc2)c1      N#Cc1cccc([CH]Cc2ccccc2)c1 + [H]      89.6
amino          N#Cc1cccc(CCN)c1             N#Cc1cccc([CH]CN)c1 + [H]             89.6
formyl         N#Cc1cccc(CCC=O)c1           N#Cc1cccc([CH]CC=O)c1 + [H]           89.8
nitro          N#Cc1cccc(CC[N+](=O)[O-])c1  N#Cc1cccc([CH]C[N+](=O)[O-])c1 + [H]  90.0

substituent      molecule                product                         bond dissociation enthalpy (kcal/mol)
carbamoyl        NC(=O)c1cccc(Cl)c1      NC(=O)c1[c]ccc(Cl)c1 + [H]      111.7
ethyl            CCc1cccc(Cl)c1          CCc1[c]ccc(Cl)c1 + [H]          113.3
methyl           Cc1cccc(Cl)c1           Cc1[c]ccc(Cl)c1 + [H]           113.3
phenyl           Clc1cccc(-c2ccccc2)c1   Clc1cc[c]c(-c2ccccc2)c1 + [H]   113.3
hydroxymethyl    OCc1cccc(Cl)c1          OCc1[c]ccc(Cl)c1 + [H]          113.3
methoxy          COc1cccc(Cl)c1          COc1[c]ccc(Cl)c1 + [H]          113.4
acetamido        CC(=O)Nc1cccc(Cl)c1     CC(=O)Nc1[c]ccc(Cl)c1 + [H]     113.7
methoxycarbonyl  COC(=O)c1cccc(Cl)c1     COC(=O)c1[c]ccc(Cl)c1 + [H]     114.5
carboxy          O=C(O)c1cccc(Cl)c1      O=C(O)c1[c]ccc(Cl)c1 + [H]      114.7
methylsulfonyl   CS(=O)(=O)c1cccc(Cl)c1  CS(=O)(=O)c1[c]ccc(Cl)c1 + [H]  115.2
formyl           O=Cc1cccc(Cl)c1         O=Cc1[c]ccc(Cl)c1 + [H]         115.7
fluoro           Fc1cccc(Cl)c1           Fc1[c]ccc(Cl)c1 + [H]           115.9

substituent                molecule                         product                               bond dissociation enthalpy (kcal/mol)
trifluoromethyl            COC(C#N)(CC(F)(F)F)OC            C[O] + CO[C](C#N)CC(F)(F)F            74.7
H                          COC(C)(C#N)OC                    C[O] + CO[C](C)C#N                    76.6
4-chlorophenyl             COC(C#N)(Cc1ccc(Cl)cc1)OC        C[O] + CO[C](C#N)Cc1ccc(Cl)cc1        76.9
4-(trifluoromethyl)phenyl  COC(C#N)(Cc1ccc(C(F)(F)F)cc1)OC  C[O] + CO[C](C#N)Cc1ccc(C(F)(F)F)cc1  76.9
cyano                      COC(C#N)(CC#N)OC                 C[O] + CO[C](C#N)CC#N                 77.4
vinyl                      C=CCC(C#N)(OC)OC                 C=CC[C](C#N)OC + C[O]                 77.5